# Bond dissociation enthalpy by substituent (calculated, isolated molecules, 298.15 K, ±0.02 eV)

substituent: molecule, product, bond dissociation enthalpy (eV)
isopropenyl: C=C(C)C(C[N+](=O)[O-])OC(C)=O, C=C(C)C([CH][N+](=O)[O-])OC(C)=O + [H], 4.290
methylsulfonyl: CC(=O)OC(C[N+](=O)[O-])S(C)(=O)=O, CC(=O)OC([CH][N+](=O)[O-])S(C)(=O)=O + [H], 4.273
H: CC(=O)OCC[N+](=O)[O-], CC(=O)OC[CH][N+](=O)[O-] + [H], 4.315
dimethylamino: CC(=O)OC(C[N+](=O)[O-])N(C)C, CC(=O)OC([CH][N+](=O)[O-])N(C)C + [H], 4.285
methyl: CC(=O)OC(C)C[N+](=O)[O-], CC(=O)OC(C)[CH][N+](=O)[O-] + [H], 4.325
4-methoxyphenyl: COc1ccc(C(C[N+](=O)[O-])OC(C)=O)cc1, COc1ccc(C([CH][N+](=O)[O-])OC(C)=O)cc1 + [H], 4.305
trifluoromethoxy: CC(=O)OC(C[N+](=O)[O-])OC(F)(F)F, CC(=O)OC([CH][N+](=O)[O-])OC(F)(F)F + [H], 4.375
cyclopropyl: CC(=O)OC(C[N+](=O)[O-])C1CC1, CC(=O)OC([CH][N+](=O)[O-])C1CC1 + [H], 4.310